Computed positions (Å), displacements from the relaxed shape (Å), forces (kcal/mol/Å, ±0.2) and work on the way back, half of force times distance (kcal/mol), a distorted molecule. Atoms in the order of the SMILES, hydrogens last

O=C(Cc1cccs1)/N=C\O:

atom	x (Å)	y (Å)	z (Å)	dx (Å)	dy (Å)	dz (Å)	Fx (kcal/mol/Å)	Fy (kcal/mol/Å)	Fz (kcal/mol/Å)	work (kcal/mol)
O1	-2.191	0.555	-1.022	-0.009	0.020	0.060	-92.7	-10.7	-154.1	4.3
C2	-1.571	0.515	-0.065	-0.051	0.012	-0.019	105.6	-4.7	161.1	4.3
C3	-1.053	-0.888	0.610	-0.007	-0.083	0.075	39.5	38.8	-94.1	5.3
C4	0.473	-1.205	0.399	0.043	-0.219	0.057	-112.6	172.1	155.6	16.8
C5	1.080	-1.776	-0.519	0.044	0.054	0.029	31.3	-175.2	-163.6	6.4
C6	2.446	-1.877	-0.517	-0.009	-0.102	-0.031	-8.6	130.0	132.7	8.6
C7	2.868	-0.828	0.616	-0.028	0.061	0.162	170.4	-207.1	-215.3	26.1
S8	1.746	-0.122	1.211	0.148	-0.010	-0.043	-235.1	91.9	114.0	20.3
N9	-1.265	1.725	0.643	-0.136	0.106	-0.044	113.6	-501.1	177.2	38.2
C10	-1.435	2.741	0.279	0.038	-0.036	0.052	-118.2	354.2	-181.3	13.3
O11	-2.117	3.137	-0.764	0.038	0.096	0.096	-33.5	-75.3	-106.4	9.4
H12	-1.593	-1.629	0.028	-0.022	-0.018	0.000	-5.0	-6.0	9.1	-0.1
H13	-1.319	-0.795	1.590	-0.018	0.021	-0.006	-14.7	-5.3	60.8	0.1
H14	0.529	-2.537	-1.200	0.049	-0.067	0.017	15.6	35.7	21.8	0.6
H15	2.968	-2.344	-1.221	-0.144	0.020	-0.113	60.5	-41.2	-52.8	1.8
H16	3.895	-0.698	0.688	-0.018	-0.056	-0.021	33.6	14.7	14.7	0.9
H17	-1.257	3.542	0.807	-0.074	-0.123	0.031	37.8	103.9	71.1	6.7
H18	-2.324	2.096	-1.328	0.037	-0.059	-0.066	12.5	85.4	49.4	3.9

Sum of the work: 166.9 kcal/mol. Energy above the relaxed shape: 160.7 kcal/mol